Deprotonation enthalpies, calculated (isolated molecules, 298.15 K, ±0.02 eV)

CC(=CN)[Si](C)(C)C:

ion formed,atom,deprotonation enthalpy (eV)
CC(=C[NH-])[Si](C)(C)C,N,15.822

CC(=CO)CC(=O)O:

ion formed,atom,deprotonation enthalpy (eV)
CC(=CO)CC(=O)[O-],O,14.369
CC(=CO)[CH-]C(=O)O,C,15.142

CC(=CO)N(C)C:

ion formed,atom,deprotonation enthalpy (eV)
CC(=C[O-])N(C)C,O,15.598